## Calculated enthalpies of homolysis (gas phase, 298.15 K, some bonds left out, from a machine-learned potential, ±0.5 kcal/mol)

### Clc1cccc2ccc(Br)cc12

bond	radicals formed	enthalpy of homolysis (kcal/mol)
C-Br	Clc1cccc2cc[c]cc12 + [Br]	82.1
C-Cl	[Cl] + Brc1ccc2ccc[c]c2c1	97.1
C-H	Clc1c[c]cc2ccc(Br)cc12 + [H]	113.3
C-H	Clc1cccc2[c]cc(Br)cc12 + [H]	113.4
C-H	Clc1cc[c]c2ccc(Br)cc12 + [H]	113.9
C-H	Clc1cccc2c[c]c(Br)cc12 + [H]	114.4
C-H	Clc1[c]ccc2ccc(Br)cc12 + [H]	114.5
C-H	Clc1cccc2ccc(Br)[c]c12 + [H]	114.8

### CC(C)(C)N1CCC(S(C)(=O)=O)C1

bond	radicals formed	enthalpy of homolysis (kcal/mol)
C-S	CC(C)(C)N1CCC([S](=O)=O)C1 + [CH3]	71.4
C-S	CC(C)(C)N1C[CH]CC1 + C[S](=O)=O	71.8
C-N	C[C](C)C + CS(=O)(=O)C1CC[N]C1	76.7
C-C	[CH3] + C[C](C)N1CCC(S(C)(=O)=O)C1	81.4
C-H	CC(C)(C)N1[CH]C(S(C)(=O)=O)CC1 + [H]	88.7
C-H	CC(C)(C)N1[CH]CC(S(C)(=O)=O)C1 + [H]	89.9
C-H	CC(C)(C)N1C[CH]C(S(C)(=O)=O)C1 + [H]	96.5
C-H	CC(C)(C)N1CC[C](S(C)(=O)=O)C1 + [H]	97.7
C-H	[CH2]C(C)(C)N1CCC(S(C)(=O)=O)C1 + [H]	102.4
C-H	[CH2]S(=O)(=O)C1CCN(C(C)(C)C)C1 + [H]	104.1

### C=CC1CC([N+](=O)[O-])CO1

bond	radicals formed	enthalpy of homolysis (kcal/mol)
C-N	C=CC1C[CH]CO1 + O=[N+][O-]	60.2
C-H	C=C[C]1CC([N+](=O)[O-])CO1 + [H]	80.5
C-H	C=CC1CC([N+](=O)[O-])[CH]O1 + [H]	92.5
C-H	C=CC1C[C]([N+](=O)[O-])CO1 + [H]	95.1
C-C	[CH]=C + O=[N+]([O-])C1C[CH]OC1	97.1
C-H	C=CC1[CH]C([N+](=O)[O-])CO1 + [H]	99.9
C-H	C=[C]C1CC([N+](=O)[O-])CO1 + [H]	109.4
C-H	[CH]=CC1CC([N+](=O)[O-])CO1 + [H]	112.1

### CC(=O)NCC(=O)C=CCC=O

bond	radicals formed	enthalpy of homolysis (kcal/mol)
C-C	[CH2]C=CC(=O)CNC(C)=O + [CH]=O	64.9
C-C	[CH2]NC(C)=O + O=[C]C=CCC=O	78.9
C-H	CC(=O)N[CH]C(=O)C=CCC=O + [H]	80.1
C-H	CC(=O)NCC(=O)C=C[CH]C=O + [H]	80.4
C-C	[CH3] + O=[C]NCC(=O)C=CCC=O	89.1
C-H	CC(=O)NCC(=O)C=CC[C]=O + [H]	89.6
C-N	CC([NH])=O + [CH2]C(=O)C=CCC=O	91.5
C-C	[CH]=CC(=O)CNC(C)=O + [CH2]C=O	94.1
C-N	C[C]=O + [NH]CC(=O)C=CCC=O	97.5
C-H	[CH2]C(=O)NCC(=O)C=CCC=O + [H]	98.5
C-C	CC(=O)NC[C]=O + [CH]=CCC=O	99.1
C-H	CC(=O)NCC(=O)C=[C]CC=O + [H]	108.6
N-H	CC(=O)[N]CC(=O)C=CCC=O + [H]	111.1
C-H	CC(=O)NCC(=O)[C]=CCC=O + [H]	111.3

### CS(=O)(=O)c1ccncc1C(N)=O

bond	radicals formed	enthalpy of homolysis (kcal/mol)
C-S	[CH3] + NC(=O)c1cnccc1[S](=O)=O	73.9
C-S	C[S](=O)=O + NC(=O)c1[c]ccnc1	77.8
C-C	CS(=O)(=O)c1[c]cncc1 + N[C]=O	101.0
C-N	CS(=O)(=O)c1ccncc1[C]=O + [NH2]	101.9
C-H	[CH2]S(=O)(=O)c1ccncc1C(N)=O + [H]	104.3
C-H	CS(=O)(=O)c1ccn[c]c1C(N)=O + [H]	108.0
C-H	CS(=O)(=O)c1c[c]ncc1C(N)=O + [H]	108.1
N-H	CS(=O)(=O)c1ccncc1C([NH])=O + [H]	113.4
C-H	CS(=O)(=O)c1[c]cncc1C(N)=O + [H]	115.7

### CC(CF)CBr

bond	radicals formed	enthalpy of homolysis (kcal/mol)
C-Br	[CH2]C(C)CF + [Br]	71.7
C-C	C[CH]CBr + [CH2]F	87.6
C-C	[CH3] + FC[CH]CBr	87.6
C-C	C[CH]CF + [CH2]Br	89.4
C-H	C[C](CF)CBr + [H]	94.6
C-H	CC([CH]Br)CF + [H]	99.6
C-H	CC([CH]F)CBr + [H]	100.2
C-H	[CH2]C(CF)CBr + [H]	102.3
C-F	[CH2]C(C)CBr + [F]	113.3

### C=CN1CCC(C(=O)OC)C1

bond	radicals formed	enthalpy of homolysis (kcal/mol)
C-O	C=CN1CCC(C([O])=O)C1 + [CH3]	87.4
C-H	C=CN1[CH]C(C(=O)OC)CC1 + [H]	87.9
C-H	C=CN1[CH]CC(C(=O)OC)C1 + [H]	89.3
C-H	C=CN1CC[C](C(=O)OC)C1 + [H]	89.9
C-C	C=CN1C[CH]CC1 + CO[C]=O	91.0
C-N	[CH]=C + COC(=O)C1CC[N]C1	94.6
C-H	C=CN1C[CH]C(C(=O)OC)C1 + [H]	99.4
C-O	C=CN1CCC([C]=O)C1 + C[O]	100.5
C-H	C=[C]N1CCC(C(=O)OC)C1 + [H]	106.8
C-H	[CH]=CN1CCC(C(=O)OC)C1 + [H]	113.1